Reaction energies (calculated, gas phase, 298.15 K, machine-learned potential, ±0.6 kcal/mol)

reaction	heat of reaction (kcal/mol)	Gibbs energy of reaction (kcal/mol)
O=CC1CSC(O)C1 = O=CC1C=CSC1 + O	11.2	-0.9
O=CC1CSC(O)C1 + OO = O=CC1CC(O)S(=O)C1 + O	-51.8	-51.0
O=CC1CSC(O)C1 + ClCl = O=CC1(Cl)CSC(O)C1 + Cl	-29.7	-29.1
O=CC1CSC(O)C1 + ClCl = O=CC1CSC(O)C1Cl + Cl	-27.6	-27.4
O=CC1CSC(O)C1 + NO = ON=CC1CSC(O)C1 + O	-11.9	-11.3
O=CC1CSC(O)C1 + O = OC1CC(C(O)O)CS1	-6.5	4.1
O=CC1CSC(O)C1 + CN = CN=CC1CSC(O)C1 + O	-4.8	-4.5
O=CC1CSC(O)C1 + [H][H] = OCC1CSC(O)C1	-16.8	-9.0
CC(=O)OCN(C)C + O = CC(=O)O + CN(C)CO	3.8	2.8
CC(=O)OCN(C)C + ClCl = CC(=O)OCN(C)CCl + Cl	-30.8	-30.4
CC(=O)OCN(C)C + ClCl = CN(C)COC(=O)CCl + Cl	-23.1	-22.3
CC(=O)OCN(C)C + C = CC + CN(C)COC=O	9.7	9.6